Acidities (calculated, isolated molecules, 298.15 K, ±2 kJ/mol)

CN(C)CC(N)CC(C)(C)C

ion formed: atom | deprotonation enthalpy (kJ/mol)
CN(C)CC([NH-])CC(C)(C)C: N | 1630

CN(C)CC(N)CC(F)(F)F

CN(C)CC([NH-])CC(F)(F)F: N | 1619

CN(C)CC(N)CC(N)=O

CN(C)CC(N)CC([NH-])=O: N | 1497
CN(C)CC(N)[CH-]C(N)=O: C | 1557

CN(C)CC(N)CC=O

CN(C)CC(N)[CH-]C=O: C | 1512
CN(C)CC([NH-])CC=O: N | 1612

CN(C)CC(N)CCN

CN(C)CC([NH-])CCN: N | 1619
CN(C)CC(N)CC[NH-]: N | 1633

CN(C)CC(N)CCO

CN(C)CC(N)CC[O-]: O | 1559
CN(C)CC([NH-])CCO: N | 1584

CN(C)CC(N)CCc1ccccc1

CN(C)CC([NH-])CCc1ccccc1: N | 1629

CN(C)CC(N)CS

CN(C)CC(N)C[S-]: S | 1458